Dissociation curves, computed (gas phase, molecules kept rigid in the shapes that they have in contact, zero with the same shapes far apart, ±0.4 kJ/mol):

**CN=C=S and C1CCOC1 (tetrahydrofuran), S···C**

distance (Å): energy (kJ/mol)
3.42: -19.8
3.62: -25.6
3.82: -27.0
4.02: -26.1
4.22: -24.1
4.52: -20.3
4.82: -16.6
5.32: -11.4
5.82: -7.7
6.82: -3.7
7.82: -2.0
9.82: -0.8

**N=C(N)CS and Cc1ccccc1 (toluene), S···C**

3.86: -16.6
4.06: -25.1
4.26: -27.2
4.46: -25.9
4.66: -23.2
4.96: -18.7
5.26: -14.5
5.76: -9.4
6.26: -6.1
7.26: -2.7
8.26: -1.4
10.26: -0.5

**BCOC and NC=O (formamide), O···H**

1.56: -9.7
1.76: -24.4
1.96: -27.5
2.16: -25.9
2.36: -22.6
2.66: -17.6
2.96: -13.4
3.46: -8.7
3.96: -5.9
4.96: -3.0
5.96: -1.7
7.96: -0.8

**C=C/C=N/S and Nc1ccccc1 (aniline), S···N**

3.03: -13.3
3.23: -25.4
3.43: -28.1
3.63: -26.5
3.83: -23.3
4.13: -17.9
4.43: -13.2
4.93: -7.8
5.43: -4.6
6.43: -1.7
7.43: -0.7
9.43: -0.2

**C[C@@](N)(O)CO and CCl (chloromethane), H···Cl**

2.06: -10.2
2.26: -21.5
2.46: -24.0
2.66: -22.6
2.86: -19.8
3.16: -15.2
3.46: -11.3
3.96: -6.9
4.46: -4.4
5.46: -2.0
6.46: -1.0
8.46: -0.4

**C[C@@H](O)CO and COC (dimethyl ether), H···O**

1.45: -8.2
1.65: -26.8
1.85: -30.8
2.05: -28.7
2.25: -24.8
2.55: -18.7
2.85: -13.7
3.35: -8.3
3.85: -5.2
4.85: -2.4
5.85: -1.3
7.85: -0.5